A distorted molecule, calculated positions (Å) and forces (kJ/mol/Å, ±0.9). Atoms in the order of the SMILES, hydrogens last

CC#C/C=C\OCC(F)(F)F

Energy above the relaxed shape: 82.5 kJ/mol

atom x y z Fx Fy Fz
C1 -2.928 1.254 0.258 -437.1 -170.1 -403.3
C2 -1.761 1.149 -0.504 199.3 15.8 -9.3
C3 -0.660 1.090 -1.000 11.0 -2.0 -12.9
C4 0.605 1.092 -1.653 -7.7 -2.4 -8.0
C5 1.720 0.401 -1.366 3.1 -0.8 -0.3
O6 1.979 -0.494 -0.388 0.3 -1.1 -0.7
C7 0.946 -0.815 0.512 0.7 -1.4 2.0
C8 1.509 -1.833 1.474 1.0 2.6 -0.8
F9 2.547 -1.353 2.158 -0.1 -0.8 -0.3
F10 0.562 -2.173 2.356 -1.4 -0.1 0.4
F11 1.907 -2.943 0.855 0.2 -0.4 -0.2
H12 -3.124 0.523 0.974 26.2 -87.4 153.4
H13 -3.851 0.891 -0.590 208.5 85.4 202.5
H14 -3.312 2.200 0.462 -1.5 160.6 77.5
H15 0.698 1.744 -2.511 0.4 0.6 -0.8
H16 2.600 0.532 -1.978 -1.6 1.0 1.0
H17 0.622 0.054 1.081 -0.5 0.8 0.9
H18 0.090 -1.257 0.004 -0.6 -0.6 -1.0